Effects of one substituent, calculated (gas phase)

**Length of the C-C bond**

substituent             molecule                      length of the C-C bond (Å)
hydroxymethyl           COC(=O)CNC(=O)CCO             1.505
H                       COC(=O)CNC(C)=O               1.507
aminomethyl             COC(=O)CNC(=O)CCN             1.508
carboxy                 COC(=O)CNC(=O)CC(=O)O         1.510
tert-butyl              COC(=O)CNC(=O)CC(C)(C)C       1.511
isopropyl               COC(=O)CNC(=O)CC(C)C          1.512
carbamoyl               COC(=O)CNC(=O)CC(N)=O         1.512
acetoxy                 COC(=O)CNC(=O)COC(C)=O        1.512
fluoro                  COC(=O)CNC(=O)CF              1.512
methoxy                 COCC(=O)NCC(=O)OC             1.513
benzyl                  COC(=O)CNC(=O)CCc1ccccc1      1.514
methyl                  CCC(=O)NCC(=O)OC              1.514
ethyl                   CCCC(=O)NCC(=O)OC             1.514
dimethoxyphosphoryloxy  COC(=O)CNC(=O)COP(=O)(OC)OC   1.515
bromo                   COC(=O)CNC(=O)CBr             1.516
vinyl                   C=CCC(=O)NCC(=O)OC            1.516
nitrooxy                COC(=O)CNC(=O)CO[N+](=O)[O-]  1.517
chloro                  COC(=O)CNC(=O)CCl             1.517
cyclopropyl             COC(=O)CNC(=O)CC1CC1          1.518
formyl                  COC(=O)CNC(=O)CC=O            1.519
dimethylamino           COC(=O)CNC(=O)CN(C)C          1.519
hydroxy                 COC(=O)CNC(=O)CO              1.519
sulfooxy                COC(=O)CNC(=O)COS(=O)(=O)O    1.519
amino                   COC(=O)CNC(=O)CN              1.519
mercapto                COC(=O)CNC(=O)CS              1.520
methylthio              COC(=O)CNC(=O)CSC             1.520
methylsulfonyl          COC(=O)CNC(=O)CS(C)(=O)=O     1.521
acetamido               COC(=O)CNC(=O)CNC(C)=O        1.521
acetyl                  COC(=O)CNC(=O)CC(C)=O         1.522
trifluoromethyl         COC(=O)CNC(=O)CC(F)(F)F       1.522
methoxycarbonyl         COC(=O)CNC(=O)CC(=O)OC        1.522
hydroperoxy             COC(=O)CNC(=O)COO             1.523
phenyl                  COC(=O)CNC(=O)Cc1ccccc1       1.524
nitroamino              COC(=O)CNC(=O)CN[N+](=O)[O-]  1.524
nitro                   COC(=O)CNC(=O)C[N+](=O)[O-]   1.525
ethynyl                 C#CCC(=O)NCC(=O)OC            1.525
cyano                   COC(=O)CNC(=O)CC#N            1.527

**Length of the C-O bond**

substituent     molecule                        length of the C-O bond (Å)
nitro           O=C(O)N(Cc1ccccc1)[N+](=O)[O-]  1.312
4-chlorophenyl  O=C(O)N(Cc1ccccc1)c1ccc(Cl)cc1  1.352
isopropenyl     C=C(C)N(Cc1ccccc1)C(=O)O        1.355
H               O=C(O)NCc1ccccc1                1.355
methoxymethyl   COCN(Cc1ccccc1)C(=O)O           1.357
trimethylsilyl  C[Si](C)(C)N(Cc1ccccc1)C(=O)O   1.361

**Length of the C=O bond**

substituent     molecule              length of the C=O bond (Å)
bromo           O=CN(CS)CBr           1.210
acetoxy         CC(=O)OCN(C=O)CS      1.212
2-furyl         O=CN(CS)Cc1ccco1      1.214
propynyl        CC#CCN(C=O)CS         1.214
4-methylphenyl  Cc1ccc(CN(C=O)CS)cc1  1.215
H               CN(C=O)CS             1.215
2-hydroxyethyl  O=CN(CS)CCCO          1.220